Conformers of C#C/C(=N/O)[C@H](C)c1nnoc1C(=O)O, computed (gas phase, atoms numbered as in the SMILES, hydrogens last, machine-learned potential, ±0.1 kcal/mol)

conformer,shape,ΔE (kcal/mol)
1,C3-N4-O5-H17 -177°; C2-C3-C6-C7 94°; C3-C6-C8-N9 108°; O11-C12-C13-O14 -180°; C12-C13-O15-H22 -180°,0.00
2,C3-N4-O5-H17 178°; C2-C3-C6-C7 19°; C3-C6-C8-N9 62°; O11-C12-C13-O14 169°; C12-C13-O15-H22 179°,0.28
3,C3-N4-O5-H17 -179°; C2-C3-C6-C7 93°; C3-C6-C8-N9 107°; O11-C12-C13-O14 0°; C12-C13-O15-H22 179°,0.61
4,C3-N4-O5-H17 180°; C2-C3-C6-C7 20°; C3-C6-C8-N9 62°; O11-C12-C13-O14 -14°; C12-C13-O15-H22 178°,1.16
5,C3-N4-O5-H17 179°; C2-C3-C6-C7 1°; C3-C6-C8-N9 -128°; O11-C12-C13-O14 -173°; C12-C13-O15-H22 -180°,1.50